Effects of one substituent, computed (isolated molecules, 298.15 K, ±2 kJ/mol):

Bond dissociation enthalpy:

| substituent | molecule | product | bond dissociation enthalpy (kJ/mol) |
| --- | --- | --- | --- |
| 4-cyanophenyl | C=C(C)CC(C)OC(=O)Cc1ccc(C#N)cc1 | C=C(C)CC(C)O[C]=O + [CH2]c1ccc(C#N)cc1 | 336 |
| bromo | C=C(C)CC(C)OC(=O)CBr | C=C(C)CC(C)O[C]=O + [CH2]Br | 373 |
| fluoromethyl | C=C(C)CC(C)OC(=O)CCF | C=C(C)CC(C)O[C]=O + [CH2]CF | 390 |
| propargyl | C#CCCC(=O)OC(C)CC(=C)C | C#CC[CH2] + C=C(C)CC(C)O[C]=O | 393 |
| difluoromethyl | C=C(C)CC(C)OC(=O)CC(F)F | C=C(C)CC(C)O[C]=O + [CH2]C(F)F | 396 |

Deprotonation enthalpy:

| substituent | molecule | product | deprotonation enthalpy (kJ/mol) |
| --- | --- | --- | --- |
| methoxycarbonyl | COC(=O)C(=O)CS | COC(=O)C(=O)[CH-]S | 1433 |
| allyl | C=CCC(=O)CS | C=CCC(=O)[CH-]S | 1476 |
| hydroxy | O=C(O)CS | O=C(O)[CH-]S | 1493 |
| amino | NC(=O)CS | NC(=O)[CH-]S | 1516 |
| dimethylamino | CN(C)C(=O)CS | CN(C)C(=O)[CH-]S | 1525 |

Proton affinity:

| substituent | molecule | product | proton affinity (kJ/mol) |
| --- | --- | --- | --- |
| cyanomethyl | C#CCN(CC#N)C(=O)O | C#CCN(CC#N)C(O)=[OH+] | 823 |
| carboxy | C#CCN(C(=O)O)C(=O)O | C#CCN(C(=O)O)C(O)=[OH+] | 838 |
| H | C#CCNC(=O)O | C#CCNC(O)=[OH+] | 849 |
| 4-(trifluoromethyl)phenyl | C#CCN(C(=O)O)c1ccc(C(F)(F)F)cc1 | C#CCN(C(O)=[OH+])c1ccc(C(F)(F)F)cc1 | 855 |
| dimethylamino | C#CCN(C(=O)O)N(C)C | C#CCN(C(O)=[OH+])N(C)C | 895 |